Enthalpies of isomers (calculated, gas phase, 298.15 K):

C10H9F5N2O (±3 kJ/mol)

{"isomer": "C=Cc1cccc(NN)c1C(F)(F)OC(F)(F)F", "enthalpy_above_the_lowest_of_these_kj_per_mol": 117.9}
{"isomer": "FC(F)Oc1cncc2c1[C@@H](C(F)(F)F)NCC2", "enthalpy_above_the_lowest_of_these_kj_per_mol": 0.0}

C10H10N2O (±1 kJ/mol)

{"isomer": "N#CC/C(Cc1ccccc1)=N/O", "enthalpy_above_the_lowest_of_these_kj_per_mol": 1.3}
{"isomer": "N#CC/C(Cc1ccccc1)=N\\O", "enthalpy_above_the_lowest_of_these_kj_per_mol": 0.0}

C18H33BN2O3 (±1.4 kJ/mol)

{"isomer": "CC(=O)[C@@H]1CCCC[C@@H]2CCCC[C@@H](N(B(O)O)[C@H]3CC[C@@H]3N)[C@@H]21", "enthalpy_above_the_lowest_of_these_kj_per_mol": 11.7}
{"isomer": "CC(=O)[C@@H]1CCCC[C@@H]2CCCC[C@H](N(B(O)O)[C@@H]3CC[C@@H]3N)[C@@H]21", "enthalpy_above_the_lowest_of_these_kj_per_mol": 36.9}
{"isomer": "CC(=O)[C@@H]1CCCC[C@@H]2CCCC[C@H](N(B(O)O)[C@@H]3CC[C@H]3N)[C@H]21", "enthalpy_above_the_lowest_of_these_kj_per_mol": 0.0}
{"isomer": "CC(=O)[C@@H]1CCCC[C@@H]2CCCC[C@@H](N(B(O)O)[C@H]3CC[C@@H]3N)[C@H]21", "enthalpy_above_the_lowest_of_these_kj_per_mol": 25.1}

C13H24FNO2 (±1.1 kJ/mol)

{"isomer": "CC(C)(C)[C@@]1(O)C[C@@H](F)C[C@H](O)[C@@H]2CNC[C@H]21", "enthalpy_above_the_lowest_of_these_kj_per_mol": 11.3}
{"isomer": "CC(C)(C)[C@@]1(O)C[C@@H](F)C[C@@H](O)[C@@H]2CNC[C@H]21", "enthalpy_above_the_lowest_of_these_kj_per_mol": 2.8}
{"isomer": "CC(C)(C)[C@@]1(O)C[C@@H](F)C[C@@H](O)[C@H]2CNC[C@H]21", "enthalpy_above_the_lowest_of_these_kj_per_mol": 0.0}
{"isomer": "CC(C)(C)[C@@]1(O)C[C@@H](F)C[C@@H](O)[C@@H]2CNC[C@@H]21", "enthalpy_above_the_lowest_of_these_kj_per_mol": 7.6}